Calculated conformers (gas phase, atoms numbered as in the SMILES, hydrogens last, ±0.4 kJ/mol):

**CO[C@H]1CC[C@H]2O[C@H](C=O)C[C@]21CC(=O)c1[nH]cc2ccccc12**

conformer,shape,relative energy (kJ/mol)
1,C1-O2-C3-C4 76°; O7-C8-C9-O10 -148°; C11-C12-C13-C14 -171°; C12-C13-C14-O15 -79°; C13-C14-C16-N17 -173°,0.0
2,C1-O2-C3-C4 69°; O7-C8-C9-O10 142°; C11-C12-C13-C14 -59°; C12-C13-C14-O15 -3°; C13-C14-C16-N17 -180°,9.9
3,C1-O2-C3-C4 76°; O7-C8-C9-O10 -162°; C11-C12-C13-C14 66°; C12-C13-C14-O15 2°; C13-C14-C16-N17 179°,12.9
4,C1-O2-C3-C4 70°; O7-C8-C9-O10 -13°; C11-C12-C13-C14 -167°; C12-C13-C14-O15 -82°; C13-C14-C16-N17 179°,14.0

**CO[C@H]1CC[C@H]2O[C@@H](C=O)C[C@@]21CC(=O)c1[nH]cc2ccccc12**

conformer,shape,relative energy (kJ/mol)
1,C1-O2-C3-C4 169°; O7-C8-C9-O10 -160°; C11-C12-C13-C14 -42°; C12-C13-C14-O15 77°; C13-C14-C16-N17 9°; hydrogen bond N17-H···O2 2.00 Å,0.0
2,C1-O2-C3-C4 160°; O7-C8-C9-O10 163°; C11-C12-C13-C14 -56°; C12-C13-C14-O15 -2°; C13-C14-C16-N17 -178°,0.2
3,C1-O2-C3-C4 159°; O7-C8-C9-O10 167°; C11-C12-C13-C14 -61°; C12-C13-C14-O15 8°; C13-C14-C16-N17 180°,0.2
4,C1-O2-C3-C4 162°; O7-C8-C9-O10 177°; C11-C12-C13-C14 -73°; C12-C13-C14-O15 48°; C13-C14-C16-N17 -176°,2.0
5,C1-O2-C3-C4 71°; O7-C8-C9-O10 169°; C11-C12-C13-C14 -60°; C12-C13-C14-O15 11°; C13-C14-C16-N17 179°,10.9

**CO[C@H]1CC[C@@H]2O[C@H](C=O)C[C@@]12CC(=O)c1[nH]cc2ccccc12**

conformer,shape,relative energy (kJ/mol)
1,C1-O2-C3-C4 157°; O7-C8-C9-O10 -161°; C11-C12-C13-C14 66°; C12-C13-C14-O15 7°; C13-C14-C16-N17 180°,0.0
2,C1-O2-C3-C4 156°; O7-C8-C9-O10 -10°; C11-C12-C13-C14 -165°; C12-C13-C14-O15 -77°; C13-C14-C16-N17 -8°; hydrogen bond N17-H···O10 2.08 Å,3.3
3,C1-O2-C3-C4 82°; O7-C8-C9-O10 -160°; C11-C12-C13-C14 66°; C12-C13-C14-O15 9°; C13-C14-C16-N17 179°,3.8
4,C1-O2-C3-C4 156°; O7-C8-C9-O10 -17°; C11-C12-C13-C14 59°; C12-C13-C14-O15 41°; C13-C14-C16-N17 11°; hydrogen bond N17-H···O10 2.10 Å,4.6
5,C1-O2-C3-C4 158°; O7-C8-C9-O10 -179°; C11-C12-C13-C14 72°; C12-C13-C14-O15 -69°; C13-C14-C16-N17 -177°,9.0

**CO[C@H]1CC[C@H]2S[C@@H](SCN)O[C@H]2O1**

conformer,shape,relative energy (kJ/mol)
1,C1-O2-C3-C4 177°; S7-C8-S9-C10 -169°; C8-S9-C10-N11 -76°; S9-C10-N11-H27 56°; O2 on C3 equatorial; S7 on C6 axial; O12 on C13 equatorial,0.0
2,C1-O2-C3-C4 174°; S7-C8-S9-C10 64°; C8-S9-C10-N11 83°; S9-C10-N11-H27 -72°; hydrogen bond N11-H···O2 2.24 Å,1.7
3,C1-O2-C3-C4 176°; S7-C8-S9-C10 64°; C8-S9-C10-N11 85°; S9-C10-N11-H27 54°; hydrogen bond N11-H···O14 2.27 Å,3.9
4,C1-O2-C3-C4 175°; S7-C8-S9-C10 65°; C8-S9-C10-N11 177°; S9-C10-N11-H27 60°,6.2
5,C1-O2-C3-C4 177°; S7-C8-S9-C10 -164°; C8-S9-C10-N11 176°; S9-C10-N11-H27 61°; O2 on C3 equatorial; S7 on C6 axial; O12 on C13 equatorial,8.8

**CO[C@H]1CC[C@H]2S[C@@H](SCN)O[C@@H]2O1**

conformer,shape,relative energy (kJ/mol)
1,C1-O2-C3-C4 175°; S7-C8-S9-C10 -168°; C8-S9-C10-N11 65°; S9-C10-N11-H27 67°; O2 on C3 axial; S7 on C6 equatorial; O12 on C13 equatorial,0.0
2,C1-O2-C3-C4 174°; S7-C8-S9-C10 64°; C8-S9-C10-N11 -177°; S9-C10-N11-H27 -60°; O2 on C3 axial; S7 on C6 equatorial; O12 on C13 equatorial,9.4
3,C1-O2-C3-C4 175°; S7-C8-S9-C10 -41°; C8-S9-C10-N11 93°; S9-C10-N11-H27 60°; O2 on C3 axial; S7 on C6 equatorial; O12 on C13 equatorial,10.2
4,C1-O2-C3-C4 175°; S7-C8-S9-C10 -172°; C8-S9-C10-N11 83°; S9-C10-N11-H27 -67°; O2 on C3 axial; S7 on C6 equatorial; O12 on C13 equatorial,11.6
5,C1-O2-C3-C4 174°; S7-C8-S9-C10 68°; C8-S9-C10-N11 86°; S9-C10-N11-H27 -174°; O2 on C3 axial; S7 on C6 equatorial; O12 on C13 equatorial,13.4

**CO[C@H]1CC[C@H]2SCC[C@H]21**

conformer,shape,relative energy (kJ/mol)
1,C1-O2-C3-C4 68°,0.0
2,C1-O2-C3-C4 80°,1.0
3,C1-O2-C3-C4 169°,2.2
4,C1-O2-C3-C4 70°,3.0